# Loss of water from the hydroperoxide by substituent, computed (isolated molecules, 298.15 K, ±0.5 kcal/mol)

substituent: molecule; product; reaction enthalpy (kcal/mol)
- trifluoromethyl: OOCCC(F)(F)F; O=CCC(F)(F)F + O; -55.7
- bromo: OOCCBr; O=CCBr + O; -56.2
- acetoxy: CC(=O)OCCOO; CC(=O)OCC=O + O; -52.7
- acetyl: CC(=O)CCOO; CC(=O)CC=O + O; -55.7
- H: CCOO; CC=O + O; -58.9